Geometry and vibrations (calculated, isolated molecules, Å, at the energy minimum)

**O=C([C@H](O)Cn1cncc1O)[C@H]1CCCS[C@@H]2CCN[C@@H]21, C14H21N3O3S**

Frequencies (harmonic, cm-1): 34, 51, 64, 75, 89, 102, 137, 153, 171, 183, 192, 225, 242, 255, 271, 289, 319, 332, 341, 365, 390, 442, 447, 453, 482, 511, 547, 569, 596, 629, 652, 667, 678, 694, 725, 743, 772, 809, 820, 824, 825, 862, 868, 893, 906, 921, 923, 930, 953, 964, 983, 1004, 1008, 1036, 1076, 1088, 1102, 1118, 1122, 1128, 1134, 1163, 1182, 1198, 1211, 1215, 1241, 1245, 1259, 1264, 1274, 1279, 1289, 1298, 1300, 1307, 1323, 1334, 1354, 1355, 1359, 1373, 1387, 1390, 1391, 1404, 1414, 1433, 1434, 1471, 1481, 1490, 1492, 1497, 1501, 1535, 1541, 1639, 1739, 3006, 3028, 3032, 3038, 3048, 3055, 3060, 3064, 3067, 3085, 3087, 3089, 3108, 3115, 3135, 3145, 3258, 3267, 3457, 3557, 3699
Zero-point energy: 222.5 kcal/mol
Entropy at 298.15 K (vibrations below 60 cm^-1 counted as 60): 584.1 J/(mol K)
Rotational constants (GHz): 0.464, 0.241, 0.200

42
C14H21N3O3S
H -1.7502 -2.6912 -0.7452
C -0.3909 -1.0986 -1.0960
C -1.4473 1.1141 -0.7780
H -3.5302 0.6504 1.7303
H 1.6525 -2.3503 -2.2544
O -1.3945 -1.7287 1.0570
H 2.5078 1.0050 0.3772
H -0.1409 -3.8653 0.8768
H -1.5763 1.1941 -1.8592
C -3.2135 1.2667 0.8898
H 1.1753 -2.0766 2.4439
C -2.1007 2.2379 1.2423
C 2.4300 -2.3019 -0.5160
H 0.3203 -3.8193 -0.8344
H -1.3689 1.7624 1.8970
N 2.9798 -1.4547 1.4903
N -2.6201 0.4202 -0.1744
C 0.1613 -3.2171 0.0569
C -0.9472 -2.1980 -0.1851
C 1.0635 0.9459 -1.2182
H -2.2448 3.0831 -0.7003
C -1.5014 2.5160 -0.1320
O 2.3986 -2.7550 -1.7899
C -0.1535 0.2972 -0.5452
H 1.8633 3.3888 1.1191
H 1.6635 0.1809 -1.7081
H -2.4588 3.1427 1.7259
S -0.0809 3.6264 -0.1724
C 1.1902 2.6583 0.6727
C 3.3841 -1.6197 0.1815
H 4.3290 -1.2561 -0.1802
H -4.0835 1.8150 0.5219
N 1.4180 -2.5798 0.3835
H 0.0056 0.1864 0.5305
H -3.3064 0.2033 -0.8823
H 0.7212 2.1243 1.4986
H 2.6838 2.2792 -0.8226
H -1.9976 -0.9934 0.8262
C 1.8040 -2.0290 1.5714
H 0.7204 1.6164 -2.0072
O -0.1178 -1.3902 -2.2461
C 1.9531 1.7106 -0.2455

**O=C([C@@H](O)Cn1cncc1O)[C@H]1CCCS[C@H]2CCN[C@H]21, C14H21N3O3S**

Frequencies (harmonic, cm-1): 24, 31, 35, 65, 78, 86, 116, 143, 157, 161, 218, 232, 253, 257, 272, 285, 311, 338, 346, 364, 383, 408, 458, 467, 478, 516, 542, 572, 627, 644, 662, 669, 672, 677, 688, 706, 762, 780, 819, 823, 831, 838, 879, 892, 901, 920, 928, 934, 954, 970, 995, 1004, 1041, 1064, 1069, 1079, 1105, 1110, 1123, 1135, 1150, 1156, 1182, 1207, 1217, 1233, 1239, 1250, 1251, 1267, 1271, 1286, 1294, 1295, 1312, 1320, 1331, 1335, 1338, 1359, 1375, 1379, 1393, 1400, 1409, 1414, 1418, 1440, 1445, 1458, 1461, 1474, 1484, 1490, 1497, 1526, 1539, 1656, 1750, 2916, 2967, 3004, 3021, 3038, 3043, 3051, 3057, 3068, 3072, 3074, 3104, 3104, 3109, 3120, 3130, 3239, 3275, 3534, 3647, 3666
Zero-point energy: 222.2 kcal/mol
Entropy at 298.15 K (vibrations below 60 cm^-1 counted as 60): 593.7 J/(mol K)
Rotational constants (GHz): 0.578, 0.145, 0.128

42
C14H21N3O3S
H 0.7025 -1.4719 1.1407
H -2.1451 1.0054 0.2116
C -3.6255 0.3413 3.3170
H 4.4467 0.3524 0.2259
C 1.7646 -0.7977 -3.8950
C -2.0252 -0.0392 0.5251
C -4.0696 1.3747 4.0890
H -0.1544 0.4203 -2.5100
H 2.3088 -1.6208 -4.3533
H 1.0026 -0.4456 -4.6037
H -1.4881 -1.0755 2.3298
H 0.4172 -1.8489 -2.7158
C -2.1560 1.9749 3.3384
C -1.5296 -0.0456 1.9716
H 3.0807 -1.2263 1.3978
N -2.3883 0.7214 2.8377
N -3.1351 2.3914 4.0962
O -1.4189 -1.6073 -1.1245
H -3.1387 -1.3828 -0.2506
C 1.8812 1.0418 -2.3374
C 1.2686 -1.0791 0.2924
O -4.1465 -0.8747 3.0558
H 3.6721 -0.6349 -1.0077
C 3.4868 0.1006 -0.2237
H 3.6070 -0.0415 -3.0874
H 2.3039 0.3415 1.5422
H 2.8983 1.0445 -4.2782
C 2.5468 -0.4557 0.8354
C 2.6677 0.3533 -3.4711
H -0.5315 0.3858 2.0326
O -3.2625 -0.7037 0.4315
H -4.9930 1.4377 4.6344
H 1.5052 -1.9290 -0.3466
C -1.0364 -0.6778 -0.4394
C 0.7435 0.0385 -1.9974
H -4.0733 -1.0244 2.1004
H 0.3728 0.8655 -0.0563
S 2.9113 1.6391 -0.9808
H -1.2534 2.5171 3.1085
N 1.1905 -1.2035 -2.6159
C 0.3637 -0.1258 -0.5181
H 1.4286 1.9642 -2.7012

**O=C([C@H](O)c1ccoc1)[C@@]12CCCCN[C@H]1CC2, C14H19NO3**

Frequencies (harmonic, cm-1): 24, 28, 47, 62, 84, 142, 171, 188, 226, 234, 246, 286, 333, 337, 343, 386, 393, 437, 448, 478, 503, 532, 600, 613, 631, 666, 700, 743, 747, 788, 791, 801, 806, 842, 868, 870, 880, 888, 922, 938, 941, 953, 982, 1002, 1016, 1041, 1050, 1069, 1097, 1104, 1106, 1121, 1144, 1180, 1194, 1206, 1208, 1228, 1241, 1245, 1258, 1268, 1270, 1278, 1287, 1291, 1330, 1338, 1353, 1364, 1378, 1385, 1392, 1404, 1427, 1437, 1484, 1487, 1492, 1494, 1501, 1517, 1523, 1545, 1636, 1724, 3013, 3016, 3025, 3030, 3051, 3059, 3065, 3067, 3070, 3085, 3087, 3104, 3128, 3148, 3258, 3275, 3292, 3530, 3691
Zero-point energy: 198.7 kcal/mol
Entropy at 298.15 K (vibrations below 60 cm^-1 counted as 60): 530.1 J/(mol K)
Rotational constants (GHz): 0.769, 0.307, 0.294

37
C14H19NO3
H 3.7514 -0.6405 -0.3148
C 2.9930 1.3371 -0.4947
C 2.2082 -0.5460 1.1420
H 2.8137 -0.0283 1.8890
O -3.4659 -2.5057 1.0874
C -4.0548 -1.7885 0.0926
C -3.1314 -1.3399 -0.7882
C -1.8631 -1.8152 -0.3096
H -5.1233 -1.6976 0.1513
C -0.5562 2.6947 0.0609
N 1.8228 2.1553 -0.7934
H 3.6866 1.4484 -1.3282
C -1.2000 1.4714 0.7561
C -2.1345 -2.5121 0.8212
H 2.1779 -0.5965 -1.0483
H 0.6225 0.2591 2.3822
C 0.7972 1.9871 0.1891
C 0.7094 -0.2643 1.4285
H -0.6577 3.6637 0.5428
H 2.3979 -1.6094 1.2983
C -0.5300 -1.5802 -0.9580
C -0.2290 -0.0743 -0.9287
O -0.5209 -2.0262 -2.2889
O -0.2937 0.5234 -1.9895
H 1.2316 2.2233 1.1664
H 0.1625 -1.1972 1.5572
H -1.5177 -3.0555 1.5139
H -2.1623 1.1245 0.3876
H -1.2508 1.5874 1.8381
H 1.4517 1.9145 -1.7039
H -0.5128 -1.2215 -2.8275
H -3.3152 -0.7627 -1.6776
C 0.0583 0.6170 0.3786
H 0.2437 -2.1119 -0.4012
H 3.4833 1.7658 0.3852
H -0.8635 2.7656 -0.9792
C 2.7708 -0.1646 -0.2370

**O=C([C@H](c1cnoc1)c1c[nH]nn1)[C@@]12CCCC[C@@H]1CCCC2, C17H22N4O2**

Frequencies (harmonic, cm-1): 17, 25, 30, 42, 62, 76, 122, 134, 153, 171, 184, 207, 245, 268, 298, 320, 332, 347, 350, 359, 377, 391, 433, 461, 482, 527, 591, 597, 611, 635, 654, 677, 684, 726, 765, 796, 808, 816, 822, 838, 860, 866, 870, 887, 893, 897, 900, 904, 930, 932, 963, 986, 996, 999, 1016, 1028, 1038, 1043, 1063, 1068, 1080, 1090, 1107, 1126, 1131, 1137, 1147, 1167, 1184, 1198, 1200, 1220, 1239, 1258, 1266, 1280, 1291, 1297, 1304, 1317, 1323, 1333, 1341, 1359, 1370, 1373, 1377, 1383, 1387, 1391, 1394, 1399, 1415, 1419, 1478, 1480, 1489, 1492, 1496, 1499, 1500, 1501, 1511, 1513, 1592, 1648, 1747, 3013, 3018, 3024, 3025, 3030, 3036, 3037, 3044, 3050, 3066, 3069, 3074, 3078, 3082, 3087, 3089, 3100, 3108, 3243, 3282, 3295, 3668
Zero-point energy: 239.2 kcal/mol
Entropy at 298.15 K (vibrations below 60 cm^-1 counted as 60): 597.4 J/(mol K)
Rotational constants (GHz): 0.343, 0.231, 0.175

45
C17H22N4O2
C 0.2615 0.9466 -1.4322
C -1.2121 1.0239 1.2872
C -2.3854 0.4999 2.1077
H -0.2830 -3.3049 -0.2700
C -3.0252 -0.7006 1.4248
N -0.8649 3.1510 -1.7086
O 1.9177 0.9465 0.2564
C 1.6336 -1.5632 2.0259
H -0.2763 0.0520 -4.2631
H 1.7117 -3.5593 1.2094
H 1.1539 0.4623 2.6002
H -0.7797 0.6485 -1.5327
H -3.8618 -1.0749 2.0160
H 1.1909 5.3990 -2.0077
H -1.2329 -1.0513 -0.6110
C 2.3497 -0.2434 -2.4108
N 0.7621 4.4989 -1.8877
C 0.7881 0.6079 -0.0251
H -3.1131 1.3026 2.2335
C -1.9935 -1.7999 1.2116
H 2.4119 3.1458 -1.7339
H -1.6450 -2.1541 2.1838
C 0.6718 -0.1285 -3.7827
H -2.0537 0.2166 3.1090
H 0.9467 -2.1022 -0.6055
H 3.1014 -0.2344 -1.6421
H -0.0743 -0.7192 3.0162
C 0.6356 -0.4269 2.2403
C 0.2195 -2.4284 0.1449
H 2.1036 -1.8147 2.9779
C 1.3485 3.2924 -1.7486
H -2.4464 -2.6588 0.7112
C 0.2883 2.4295 -1.6345
H -1.6089 1.4332 0.3536
C 0.9648 -2.7938 1.4248
C -0.1501 -0.0592 0.9752
C -0.8130 -1.3186 0.3638
N 1.6143 -0.7406 -4.4482
H -0.7202 1.8513 1.8047
O 2.6930 -0.8173 -3.5742
H 0.2727 -3.2305 2.1485
H 2.4286 -1.2216 1.3614
H -3.4315 -0.3906 0.4568
C 1.0749 0.2177 -2.4624
N -0.5740 4.4112 -1.8639

**O=C([C@]1(B(O)O)NCC[C@H]2CCCC[C@H]21)S(=O)(=O)c1nnc[nH]1, C12H19BN4O5S**

Frequencies (harmonic, cm-1): 16, 33, 49, 59, 78, 97, 102, 118, 130, 156, 159, 173, 200, 206, 230, 242, 279, 303, 327, 336, 340, 355, 375, 379, 402, 458, 472, 480, 515, 546, 554, 569, 588, 593, 610, 644, 663, 680, 695, 705, 732, 780, 817, 837, 853, 861, 866, 897, 927, 938, 945, 962, 997, 1009, 1012, 1018, 1038, 1039, 1050, 1065, 1072, 1079, 1103, 1108, 1118, 1122, 1161, 1163, 1172, 1199, 1219, 1231, 1238, 1274, 1291, 1297, 1331, 1332, 1341, 1350, 1361, 1363, 1373, 1374, 1388, 1391, 1402, 1412, 1417, 1436, 1459, 1483, 1485, 1488, 1490, 1496, 1501, 1511, 1522, 1522, 1791, 2987, 3015, 3019, 3026, 3030, 3032, 3044, 3045, 3068, 3074, 3079, 3084, 3091, 3097, 3283, 3513, 3646, 3768, 3846
Zero-point energy: 211.8 kcal/mol
Entropy at 298.15 K (vibrations below 60 cm^-1 counted as 60): 628.8 J/(mol K)
Rotational constants (GHz): 0.479, 0.164, 0.157

42
C12H19BN4O5S
H -4.4765 0.0587 1.4626
N -5.4972 2.2804 -0.5577
C 2.3568 1.1794 -0.3884
O -2.1931 1.0430 2.4575
H 3.7900 -1.9060 -2.7461
C 2.3338 -0.3504 -2.4230
H 1.1151 -2.6389 0.5215
H 4.0302 -1.0110 -1.2603
B -0.6518 -1.2313 1.6094
C 3.2648 -1.4434 -1.9095
O -0.0153 -1.5248 2.7642
C 1.4842 1.8183 0.6747
H 0.7682 0.9476 -1.7788
H 1.7776 -2.9879 -1.8172
H -1.9793 -2.6143 1.8429
H 0.0252 -1.2385 -1.1684
H 1.6453 -0.7898 -3.1507
H 0.7562 -0.9542 2.8632
C 0.7530 -0.7683 -0.5016
C -0.0591 -0.0990 0.6348
C 2.4768 -2.4929 -1.1362
O -1.5297 3.0847 1.1728
O -1.7470 0.4792 -1.0514
H 0.7719 2.5076 0.2031
N -4.6153 0.8327 0.8351
S -2.0972 1.7771 1.2197
O -1.7558 -1.9218 1.2165
N -4.2131 2.6874 -0.2817
H 2.0836 2.3987 1.3744
C -1.2423 0.6253 0.0202
C -5.7103 1.1748 0.1156
C -3.7174 1.8137 0.5534
H 3.1423 -3.2653 -0.7487
H 2.3823 -1.4505 0.7486
H -6.6250 0.6101 0.1120
H 2.9004 0.4206 -2.9493
H 0.2772 1.1820 2.2059
C 1.6910 -1.8640 0.0106
H 2.8411 1.9599 -0.9784
C 1.5137 0.2986 -1.3080
H 3.1448 0.6004 0.0956
N 0.8000 0.7718 1.4409

**O=C([C@]1(B(O)O)NCC[C@H]2CCCC[C@@H]21)S(=O)(=O)c1nnc[nH]1, C12H19BN4O5S**

Frequencies (harmonic, cm-1): 34, 50, 57, 70, 74, 81, 118, 124, 137, 160, 164, 171, 187, 211, 237, 255, 296, 303, 315, 330, 347, 349, 358, 393, 396, 399, 425, 456, 467, 488, 517, 531, 561, 578, 605, 618, 655, 656, 685, 707, 718, 775, 790, 848, 855, 857, 868, 884, 907, 931, 956, 960, 967, 993, 1004, 1012, 1018, 1034, 1041, 1048, 1074, 1080, 1103, 1113, 1131, 1136, 1162, 1170, 1177, 1197, 1219, 1227, 1240, 1278, 1292, 1300, 1331, 1336, 1337, 1343, 1354, 1372, 1377, 1382, 1387, 1389, 1396, 1401, 1406, 1435, 1449, 1480, 1488, 1492, 1494, 1496, 1498, 1505, 1509, 1525, 1819, 2967, 3001, 3004, 3015, 3016, 3025, 3030, 3048, 3060, 3066, 3076, 3079, 3086, 3102, 3281, 3532, 3645, 3864, 3869
Zero-point energy: 211.1 kcal/mol
Entropy at 298.15 K (vibrations below 60 cm^-1 counted as 60): 630.5 J/(mol K)
Rotational constants (GHz): 0.460, 0.188, 0.183

42
C12H19BN4O5S
C 3.0764 0.9246 -2.5430
N -1.8398 -0.8351 3.3584
O 1.0420 -0.2398 2.7346
H 3.7017 1.5307 -3.2001
O 1.0460 -2.2715 0.0234
C -0.7788 0.5860 -2.2938
H 0.8913 -0.7527 -2.1340
O -2.0580 -3.0812 0.3042
C -1.6969 -0.1673 -1.3445
H -0.9653 1.6619 -2.2064
H -1.5998 -1.2437 -1.5114
S -1.1651 -2.6087 1.3296
H 1.3508 2.1801 -2.7920
B 0.1929 0.4508 1.9372
N -1.4200 0.0893 0.0691
N -3.4973 -1.4151 2.0425
H 0.7345 1.7048 -0.3720
H -2.7422 0.0841 -1.5262
C -2.1805 -1.5557 2.3225
N -2.9771 -0.1718 3.7721
H 3.3536 -0.1199 -2.7115
C 2.4505 0.4520 -0.1583
H -1.7129 1.0182 0.3441
C 0.9725 0.6395 -0.5068
H -0.9993 0.3032 -3.3261
H -3.9709 -1.8468 1.2667
C -0.0157 -0.0959 0.4396
H 3.1233 2.3453 -0.9323
C 0.6866 0.3130 -1.9766
H 4.3829 1.1259 -0.8319
H 1.4138 0.8433 -3.9290
H -0.4296 1.8892 3.1325
H 1.0165 -0.0161 3.6665
C 3.3333 1.2818 -1.0841
H 2.6318 0.7295 0.8818
H 2.7167 -0.6011 -0.2531
C 0.1837 -1.5889 0.4774
H -4.9696 -0.2125 3.0433
O -0.4880 -3.5218 2.1900
C 1.6061 1.1189 -2.8895
O -0.4517 1.6139 2.2143
C -3.9483 -0.5404 2.9727